Isomers of C11H17NO, computed (gas phase, 298.15 K, from a machine-learned potential, ±0.2 kcal/mol):

{"isomer": "C=C(C)[C@@H]1CCC=C[C@@H]1NC(C)=O", "enthalpy_above_the_lowest_of_these_kcal_per_mol": 0.4}
{"isomer": "C=C(C)[C@@H]1CCC=C[C@H]1NC(C)=O", "enthalpy_above_the_lowest_of_these_kcal_per_mol": 0.0}